Conformers, computed (isolated molecules, atoms numbered as in the SMILES, hydrogens last, ±0.1 kcal/mol)

COc1ccc(C(=O)/C=C/[C@H](O)NC(C)=O)cc1:

conformer: shape | energy above the lowest (kcal/mol)
1: C1-O2-C3-C4 0°; C5-C6-C7-O8 -3°; C6-C7-C9-C10 175°; C9-C10-C11-O12 -2°; C10-C11-O12-H27 174°; hydrogen bond O12-H···O16 2.20 Å | 0.00
2: C1-O2-C3-C4 -1°; C5-C6-C7-O8 12°; C6-C7-C9-C10 -162°; C9-C10-C11-O12 -128°; C10-C11-O12-H27 178°; hydrogen bond O12-H···O16 2.14 Å | 1.70
3: C1-O2-C3-C4 -1°; C5-C6-C7-O8 11°; C6-C7-C9-C10 -170°; C9-C10-C11-O12 152°; C10-C11-O12-H27 171°; hydrogen bond O12-H···O16 2.27 Å | 1.79
4: C1-O2-C3-C4 180°; C5-C6-C7-O8 -15°; C6-C7-C9-C10 149°; C9-C10-C11-O12 124°; C10-C11-O12-H27 -66°; hydrogen bond O12-H···O16 2.09 Å | 2.60
5: C1-O2-C3-C4 -180°; C5-C6-C7-O8 165°; C6-C7-C9-C10 158°; C9-C10-C11-O12 -139°; C10-C11-O12-H27 47° | 4.08

COc1ccc(C(=O)/C=C\[C@H](O)NC(C)=O)cc1:

1: C1-O2-C3-C4 0°; C5-C6-C7-O8 -12°; C6-C7-C9-C10 161°; C9-C10-C11-O12 -155°; C10-C11-O12-H27 -71°; hydrogen bond O12-H···O16 1.96 Å; hydrogen bond N13-H···O8 2.30 Å | 0.00
2: C1-O2-C3-C4 180°; C5-C6-C7-O8 -9°; C6-C7-C9-C10 149°; C9-C10-C11-O12 -159°; C10-C11-O12-H27 -174°; hydrogen bond O12-H···O16 1.93 Å | 0.94
3: C1-O2-C3-C4 0°; C5-C6-C7-O8 -10°; C6-C7-C9-C10 148°; C9-C10-C11-O12 -161°; C10-C11-O12-H27 -174°; hydrogen bond O12-H···O16 1.92 Å; hydrogen bond N13-H···O8 2.25 Å | 0.98
4: C1-O2-C3-C4 -180°; C5-C6-C7-O8 167°; C6-C7-C9-C10 150°; C9-C10-C11-O12 -160°; C10-C11-O12-H27 -174°; hydrogen bond O12-H···O16 1.92 Å; hydrogen bond N13-H···O8 2.30 Å | 0.99
5: C1-O2-C3-C4 0°; C5-C6-C7-O8 -165°; C6-C7-C9-C10 -152°; C9-C10-C11-O12 -75°; C10-C11-O12-H27 68°; hydrogen bond O12-H···O8 1.91 Å | 1.64

[N-]=[N+]=NCCCCl:

1: N2-N3-C4-C5 -175°; N3-C4-C5-C6 62°; C4-C5-C6-Cl7 64° | 0.00
2: N2-N3-C4-C5 -177°; N3-C4-C5-C6 -62°; C4-C5-C6-Cl7 -178° | 1.04
3: N2-N3-C4-C5 -74°; N3-C4-C5-C6 -179°; C4-C5-C6-Cl7 -66° | 1.13
4: N2-N3-C4-C5 177°; N3-C4-C5-C6 175°; C4-C5-C6-Cl7 64° | 1.13
5: N2-N3-C4-C5 179°; N3-C4-C5-C6 -180°; C4-C5-C6-Cl7 -180° | 2.01

C=C/C=C(\O)C(=O)COC:

1: C1-C2-C3-C4 -180°; C3-C4-O5-H15 -177°; C3-C4-C6-O7 176°; C4-C6-C8-O9 -48°; C6-C8-O9-C10 -66°; hydrogen bond O5-H···O7 1.99 Å | 0.00
2: C1-C2-C3-C4 -179°; C3-C4-O5-H15 180°; C3-C4-C6-O7 -179°; C4-C6-C8-O9 178°; C6-C8-O9-C10 76°; hydrogen bond O5-H···O7 1.99 Å | 0.44
3: C1-C2-C3-C4 -180°; C3-C4-O5-H15 -177°; C3-C4-C6-O7 176°; C4-C6-C8-O9 -55°; C6-C8-O9-C10 -176°; hydrogen bond O5-H···O7 1.99 Å | 0.97
4: C1-C2-C3-C4 180°; C3-C4-O5-H15 -180°; C3-C4-C6-O7 180°; C4-C6-C8-O9 179°; C6-C8-O9-C10 180°; hydrogen bond O5-H···O7 1.99 Å | 1.69

CN[C@H](C)[C@H]1CCNC[C@H]1O:

1: C1-N2-C3-C4 -136°; N2-C3-C5-C6 -64°; C9-C10-O11-H29 155°; C3 on C5 equatorial; O11 on C10 axial; hydrogen bond O11-H···N2 1.92 Å | 0.00
2: C1-N2-C3-C4 -58°; N2-C3-C5-C6 -52°; C9-C10-O11-H29 39°; C3 on C5 equatorial; O11 on C10 axial; hydrogen bond N2-H···O11 2.21 Å; hydrogen bond O11-H···N8 2.25 Å | 0.70
3: C1-N2-C3-C4 -79°; N2-C3-C5-C6 173°; C9-C10-O11-H29 36°; C3 on C5 equatorial; O11 on C10 axial; hydrogen bond O11-H···N8 2.21 Å | 0.88
4: C1-N2-C3-C4 -60°; N2-C3-C5-C6 -151°; C9-C10-O11-H29 -170°; C3 on C5 equatorial; O11 on C10 axial; hydrogen bond O11-H···N2 2.17 Å | 1.20
5: C1-N2-C3-C4 69°; N2-C3-C5-C6 -169°; C9-C10-O11-H29 38°; C3 on C5 equatorial; O11 on C10 axial; hydrogen bond O11-H···N8 2.25 Å | 1.33

CN[C@H](C)[C@@H]1CCNC[C@H]1O:

1: C1-N2-C3-C4 -161°; N2-C3-C5-C6 -170°; C9-C10-O11-H29 154°; C3 on C5 equatorial; O11 on C10 equatorial; hydrogen bond O11-H···N2 1.90 Å | 0.00
2: C1-N2-C3-C4 -55°; N2-C3-C5-C6 81°; C9-C10-O11-H29 -164°; C3 on C5 equatorial; O11 on C10 equatorial | 3.38
3: C1-N2-C3-C4 -56°; N2-C3-C5-C6 81°; C9-C10-O11-H29 -165°; C3 on C5 equatorial; O11 on C10 equatorial | 3.88
4: C1-N2-C3-C4 -125°; N2-C3-C5-C6 65°; C9-C10-O11-H29 59°; C3 on C5 equatorial; O11 on C10 equatorial | 4.95
5: C1-N2-C3-C4 58°; N2-C3-C5-C6 91°; C9-C10-O11-H29 -168°; C3 on C5 equatorial; O11 on C10 equatorial; hydrogen bond O11-H···N2 2.27 Å | 5.22